**Conformers of Cc1ccc(CC(=N)c2ccc(C#N)cc2)cc1, calculated (gas phase, atoms numbered as in the SMILES, hydrogens last, ±0.4 kJ/mol)**

conformer,shape,ΔE (kJ/mol)
1,C4-C5-C6-C7 84°; C5-C6-C7-N8 0°; C6-C7-C9-C10 0°,0.00
2,C4-C5-C6-C7 38°; C5-C6-C7-N8 -110°; C6-C7-C9-C10 0°,3.63
3,C4-C5-C6-C7 -37°; C5-C6-C7-N8 108°; C6-C7-C9-C10 5°,3.69
4,C4-C5-C6-C7 140°; C5-C6-C7-N8 110°; C6-C7-C9-C10 -1°,3.70